Computed enthalpies of homolysis (isolated molecules, 298.15 K, ±0.5 kcal/mol)

CC(=O)NC1CCC(C#N)C1

bond	radicals formed	enthalpy of homolysis (kcal/mol)
C-C	CC(=O)NC1C[CH]CC1 + [C]#N	118.2
N-H	CC(=O)[N]C1CCC(C#N)C1 + [H] (hydrogen atom)	107.9
C-H	CC(=O)NC1[CH]C(C#N)CC1 + [H] (hydrogen atom)	99.2
C-H	[CH2]C(=O)NC1CCC(C#N)C1 + [H] (hydrogen atom)	98.4
C-H	CC(=O)NC1C[CH]C(C#N)C1 + [H] (hydrogen atom)	98.0
C-N	C[C]=O (acetyl radical) + N#CC1CCC([NH])C1	97.5
C-H	CC(=O)NC1[CH]CC(C#N)C1 + [H] (hydrogen atom)	97.4
C-N	CC([NH])=O + N#CC1C[CH]CC1	94.0
C-H	CC(=O)N[C]1CCC(C#N)C1 + [H] (hydrogen atom)	92.8
C-H	CC(=O)NC1CC[C](C#N)C1 + [H] (hydrogen atom)	89.4
C-C	[CH3] (methyl radical) + N#CC1CCC(N[C]=O)C1	89.1

CC(=O)NC1CCC(C(=O)O)C1

bond	radicals formed	enthalpy of homolysis (kcal/mol)
O-H	CC(=O)NC1CCC(C([O])=O)C1 + [H] (hydrogen atom)	110.7
C-O	CC(=O)NC1CCC([C]=O)C1 + [OH] (hydroxyl radical)	110.6
N-H	CC(=O)[N]C1CCC(C(=O)O)C1 + [H] (hydrogen atom)	109.8
C-H	CC(=O)NC1[CH]C(C(=O)O)CC1 + [H] (hydrogen atom)	100.3
C-N	C[C]=O (acetyl radical) + [NH]C1CCC(C(=O)O)C1	99.4
C-H	CC(=O)NC1[CH]CC(C(=O)O)C1 + [H] (hydrogen atom)	98.9
C-H	[CH2]C(=O)NC1CCC(C(=O)O)C1 + [H] (hydrogen atom)	98.3
C-H	CC(=O)NC1C[CH]C(C(=O)O)C1 + [H] (hydrogen atom)	97.1
C-N	CC([NH])=O + O=C(O)C1C[CH]CC1	96.7
C-H	CC(=O)N[C]1CCC(C(=O)O)C1 + [H] (hydrogen atom)	95.1
C-C	CC(=O)NC1C[CH]CC1 + O=[C]O	92.4
C-H	CC(=O)NC1CC[C](C(=O)O)C1 + [H] (hydrogen atom)	91.9
C-C	[CH3] (methyl radical) + O=[C]NC1CCC(C(=O)O)C1	88.4

CC(=O)NC1CCC(C(F)F)C1

bond	radicals formed	enthalpy of homolysis (kcal/mol)
C-F	CC(=O)NC1CCC([CH]F)C1 + [F] (fluorine atom)	121.5
N-H	CC(=O)[N]C1CCC(C(F)F)C1 + [H] (hydrogen atom)	107.7
C-H	CC(=O)NC1CCC([C](F)F)C1 + [H] (hydrogen atom)	101.5
C-H	CC(=O)NC1[CH]CC(C(F)F)C1 + [H] (hydrogen atom)	98.8
C-H	CC(=O)NC1[CH]C(C(F)F)CC1 + [H] (hydrogen atom)	98.5
C-H	[CH2]C(=O)NC1CCC(C(F)F)C1 + [H] (hydrogen atom)	98.4
C-H	CC(=O)NC1C[CH]C(C(F)F)C1 + [H] (hydrogen atom)	98.4
C-H	CC(=O)NC1CC[C](C(F)F)C1 + [H] (hydrogen atom)	97.5
C-N	C[C]=O (acetyl radical) + [NH]C1CCC(C(F)F)C1	96.8
C-N	CC([NH])=O + FC(F)C1C[CH]CC1	94.3
C-H	CC(=O)N[C]1CCC(C(F)F)C1 + [H] (hydrogen atom)	93.7
C-C	CC(=O)NC1C[CH]CC1 + F[CH]F	93.7
C-C	[CH3] (methyl radical) + O=[C]NC1CCC(C(F)F)C1	88.4

CC(=O)NC1CCC(C(N)=O)C1

bond	radicals formed	enthalpy of homolysis (kcal/mol)
N-H	CC(=O)NC1CCC(C([NH])=O)C1 + [H] (hydrogen atom)	113.6
N-H	CC(=O)[N]C1CCC(C(N)=O)C1 + [H] (hydrogen atom)	110.2
C-N	CC(=O)NC1CCC([C]=O)C1 + [NH2] (amino radical)	101.4
C-H	[CH2]C(=O)NC1CCC(C(N)=O)C1 + [H] (hydrogen atom)	100.2
C-H	CC(=O)NC1[CH]CC(C(N)=O)C1 + [H] (hydrogen atom)	99.2
C-N	C[C]=O (acetyl radical) + [NH]C1CCC(C(N)=O)C1	98.8
C-N	CC([NH])=O + NC(=O)C1C[CH]CC1	98.5
C-H	CC(=O)NC1[CH]C(C(N)=O)CC1 + [H] (hydrogen atom)	98.2
C-H	CC(=O)NC1C[CH]C(C(N)=O)C1 + [H] (hydrogen atom)	97.2
C-H	CC(=O)N[C]1CCC(C(N)=O)C1 + [H] (hydrogen atom)	96.5
C-H	CC(=O)NC1CC[C](C(N)=O)C1 + [H] (hydrogen atom)	93.6
C-C	[CH3] (methyl radical) + NC(=O)C1CCC(N[C]=O)C1	88.4
C-C	CC(=O)NC1C[CH]CC1 + N[C]=O	88.3

CC(=O)NC1CCC(CO)C1

bond	radicals formed	enthalpy of homolysis (kcal/mol)
N-H	CC(=O)[N]C1CCC(CO)C1 + [H] (hydrogen atom)	109.4
O-H	CC(=O)NC1CCC(C[O])C1 + [H] (hydrogen atom)	105.2
C-H	CC(=O)NC1C[CH]C(CO)C1 + [H] (hydrogen atom)	99.8
C-H	CC(=O)NC1[CH]CC(CO)C1 + [H] (hydrogen atom)	99.5
C-H	CC(=O)NC1[CH]C(CO)CC1 + [H] (hydrogen atom)	98.9
C-H	[CH2]C(=O)NC1CCC(CO)C1 + [H] (hydrogen atom)	98.4
C-O	[CH2]C1CCC(NC(C)=O)C1 + [OH] (hydroxyl radical)	97.4
C-H	CC(=O)NC1CC[C](CO)C1 + [H] (hydrogen atom)	97.1
C-N	C[C]=O (acetyl radical) + [NH]C1CCC(CO)C1	97.0
C-N	CC([NH])=O + OCC1C[CH]CC1	96.5
C-H	CC(=O)NC1CCC([CH]O)C1 + [H] (hydrogen atom)	96.0
C-H	CC(=O)N[C]1CCC(CO)C1 + [H] (hydrogen atom)	95.4
C-C	[CH3] (methyl radical) + O=[C]NC1CCC(CO)C1	87.8
C-C	CC(=O)NC1C[CH]CC1 + [CH2]O	86.1

CC(=O)NC1CCC(Cc2ccccc2)C1

bond	radicals formed	enthalpy of homolysis (kcal/mol)
C-H	CC(=O)NC1CCC(Cc2cc[c]cc2)C1 + [H] (hydrogen atom)	113.0
C-H	CC(=O)NC1CCC(Cc2c[c]ccc2)C1 + [H] (hydrogen atom)	112.7
C-H	CC(=O)NC1CCC(Cc2[c]cccc2)C1 + [H] (hydrogen atom)	112.0
N-H	CC(=O)[N]C1CCC(Cc2ccccc2)C1 + [H] (hydrogen atom)	108.2
C-C	[CH2]C1CCC(NC(C)=O)C1 + [c]1ccccc1 (phenyl radical)	105.1
C-H	[CH2]C(=O)NC1CCC(Cc2ccccc2)C1 + [H] (hydrogen atom)	100.3
C-H	CC(=O)NC1C[CH]C(Cc2ccccc2)C1 + [H] (hydrogen atom)	98.3
C-H	CC(=O)NC1[CH]CC(Cc2ccccc2)C1 + [H] (hydrogen atom)	98.3
C-N	C[C]=O (acetyl radical) + [NH]C1CCC(Cc2ccccc2)C1	98.3
C-H	CC(=O)NC1[CH]C(Cc2ccccc2)CC1 + [H] (hydrogen atom)	98.0
C-N	CC([NH])=O + [CH]1CCC(Cc2ccccc2)C1	95.0
C-H	CC(=O)NC1CC[C](Cc2ccccc2)C1 + [H] (hydrogen atom)	94.3
C-H	CC(=O)N[C]1CCC(Cc2ccccc2)C1 + [H] (hydrogen atom)	93.6
C-H	CC(=O)NC1CCC([CH]c2ccccc2)C1 + [H] (hydrogen atom)	89.9
C-C	[CH3] (methyl radical) + O=[C]NC1CCC(Cc2ccccc2)C1	88.5
C-C	CC(=O)NC1C[CH]CC1 + [CH2]c1ccccc1 (benzyl radical)	76.1

CC(=O)NC1CCC(N(C)C)C1

bond	radicals formed	enthalpy of homolysis (kcal/mol)
N-H	CC(=O)[N]C1CCC(N(C)C)C1 + [H] (hydrogen atom)	106.7
C-H	[CH2]C(=O)NC1CCC(N(C)C)C1 + [H] (hydrogen atom)	98.4
C-H	CC(=O)NC1[CH]C(N(C)C)CC1 + [H] (hydrogen atom)	98.1
C-H	CC(=O)NC1C[CH]C(N(C)C)C1 + [H] (hydrogen atom)	97.8
C-H	CC(=O)NC1[CH]CC(N(C)C)C1 + [H] (hydrogen atom)	96.7
C-N	C[C]=O (acetyl radical) + CN(C)C1CCC([NH])C1	96.5
C-N	CC([NH])=O + CN(C)C1C[CH]CC1	93.3
C-H	[CH2]N(C)C1CCC(NC(C)=O)C1 + [H] (hydrogen atom)	93.0
C-H	CC(=O)N[C]1CCC(N(C)C)C1 + [H] (hydrogen atom)	92.0
C-H	CC(=O)NC1CC[C](N(C)C)C1 + [H] (hydrogen atom)	90.1
C-C	[CH3] (methyl radical) + CN(C)C1CCC(N[C]=O)C1	87.0
C-N	C[N]C1CCC(NC(C)=O)C1 + [CH3] (methyl radical)	78.7
C-N	CC(=O)NC1C[CH]CC1 + C[N]C	76.6

CC(=O)NC1CCC(O)C1

bond	radicals formed	enthalpy of homolysis (kcal/mol)
N-H	CC(=O)[N]C1CCC(O)C1 + [H] (hydrogen atom)	108.7
O-H	CC(=O)NC1CCC([O])C1 + [H] (hydrogen atom)	106.1
C-H	CC(=O)NC1[CH]CC(O)C1 + [H] (hydrogen atom)	98.6
C-H	[CH2]C(=O)NC1CCC(O)C1 + [H] (hydrogen atom)	98.5
C-H	CC(=O)NC1C[CH]C(O)C1 + [H] (hydrogen atom)	98.1
C-H	CC(=O)NC1[CH]C(O)CC1 + [H] (hydrogen atom)	97.8
C-N	C[C]=O (acetyl radical) + [NH]C1CCC(O)C1	97.7
C-H	CC(=O)NC1CC[C](O)C1 + [H] (hydrogen atom)	96.8
C-N	CC([NH])=O + OC1C[CH]CC1	96.4
C-O	CC(=O)NC1C[CH]CC1 + [OH] (hydroxyl radical)	95.8
C-H	CC(=O)N[C]1CCC(O)C1 + [H] (hydrogen atom)	95.0
C-C	[CH3] (methyl radical) + O=[C]NC1CCC(O)C1	89.3